## Binding of pairs of molecules (calculated, isolated molecules, best geometry found, against the relaxed molecules far apart, ±0.1 kcal/mol)

pair: binding energy (kcal/mol); closest contact
CC=C=CC with ethylene oxide, C1CO1: 3.5; H···O 2.67 Å
C=CC(C)(C)C with aniline, Nc1ccccc1: 4.4; C···H 2.65 Å
C=NC[C@@H]1CO1 with fluorobenzene, Fc1ccccc1: 4.8; O···H 2.33 Å
CCCC=C=O with c1cnc[nH]1: 6.2; O···H 2.43 Å